Conformers (calculated, isolated molecules, atoms numbered as in the SMILES, hydrogens last, ±0.4 kJ/mol)

C#C[C@@H](Cl)CCc1ccc(N)cc1:

conformer: shape | relative energy (kJ/mol)
1: C2-C3-C5-C6 175°; C3-C5-C6-C7 -58°; C5-C6-C7-C8 -74°; C9-C10-N11-H22 -27° | 0.00
2: C2-C3-C5-C6 62°; C3-C5-C6-C7 59°; C5-C6-C7-C8 73°; C9-C10-N11-H22 27° | 0.92
3: C2-C3-C5-C6 -59°; C3-C5-C6-C7 178°; C5-C6-C7-C8 86°; C9-C10-N11-H22 27° | 4.68
4: C2-C3-C5-C6 175°; C3-C5-C6-C7 -177°; C5-C6-C7-C8 92°; C9-C10-N11-H22 156° | 5.38
5: C2-C3-C5-C6 -70°; C3-C5-C6-C7 61°; C5-C6-C7-C8 69°; C9-C10-N11-H22 28° | 9.10

C=C(C(=O)NC(=O)O)c1cnccn1:

1: C1-C2-C3-O4 -17°; C2-C3-N5-C6 179°; C3-N5-C6-O7 -180°; N5-C6-O8-H18 1°; C1-C2-C9-C10 34°; hydrogen bond N5-H···N14 1.92 Å; hydrogen bond O8-H···O4 1.68 Å | 0.00
2: C1-C2-C3-O4 139°; C2-C3-N5-C6 176°; C3-N5-C6-O7 -179°; N5-C6-O8-H18 1°; C1-C2-C9-C10 166°; hydrogen bond O8-H···O4 1.70 Å | 14.02
3: C1-C2-C3-O4 -26°; C2-C3-N5-C6 -177°; C3-N5-C6-O7 179°; N5-C6-O8-H18 1°; C1-C2-C9-C10 143°; hydrogen bond O8-H···O4 1.68 Å | 17.31
4: C1-C2-C3-O4 131°; C2-C3-N5-C6 178°; C3-N5-C6-O7 179°; N5-C6-O8-H18 2°; C1-C2-C9-C10 -36°; hydrogen bond O8-H···O4 1.70 Å | 18.19

CCC(=O)Cc1ccc(C)cc1:

1: C1-C2-C3-O4 5°; C2-C3-C5-C6 76°; C3-C5-C6-C7 65° | 0.00
2: C1-C2-C3-O4 59°; C2-C3-C5-C6 67°; C3-C5-C6-C7 67° | 3.69
3: C1-C2-C3-O4 92°; C2-C3-C5-C6 -77°; C3-C5-C6-C7 115° | 4.95
4: C1-C2-C3-O4 -117°; C2-C3-C5-C6 60°; C3-C5-C6-C7 65° | 5.41
5: C1-C2-C3-O4 0°; C2-C3-C5-C6 179°; C3-C5-C6-C7 89° | 5.77

NC(=O)[C@@]1(O)OCC[C@@H]1OC(=O)c1cnco1:

1: H18-N1-C2-O3 -163°; N1-C2-C4-O5 -159°; C2-C4-O5-H20 -14°; C8-C9-O10-C11 80°; C9-O10-C11-O12 -2°; hydrogen bond O5-H···O3 2.02 Å | 0.00
2: H18-N1-C2-O3 -167°; N1-C2-C4-O5 -159°; C2-C4-O5-H20 -11°; C8-C9-O10-C11 157°; C9-O10-C11-O12 -2°; hydrogen bond O5-H···O3 2.00 Å | 0.10
3: H18-N1-C2-O3 -8°; N1-C2-C4-O5 -158°; C2-C4-O5-H20 -18°; C8-C9-O10-C11 80°; C9-O10-C11-O12 -1°; hydrogen bond O5-H···O3 2.04 Å | 1.65
4: H18-N1-C2-O3 -177°; N1-C2-C4-O5 -24°; C2-C4-O5-H20 -171°; C8-C9-O10-C11 83°; C9-O10-C11-O12 -2° | 3.17
5: H18-N1-C2-O3 6°; N1-C2-C4-O5 149°; C2-C4-O5-H20 31°; C8-C9-O10-C11 145°; C9-O10-C11-O12 2°; hydrogen bond N1-H···O12 2.07 Å; hydrogen bond O5-H···O3 2.05 Å | 4.94

Cl[C@@H]1CCC[C@H](c2ccccc2)N1:

1: C5-C6-C7-C8 105°; Cl1 on C2 equatorial; C7 on C6 equatorial | 0.00
2: C5-C6-C7-C8 -68° | 8.49
3: C5-C6-C7-C8 5°; Cl1 on C2 equatorial; C7 on C6 equatorial | 10.14
4: C5-C6-C7-C8 -78° | 22.24

C#CC[C@@](C)(O)OC:

1: C2-C3-C4-C5 -170°; C3-C4-O6-H15 50°; C3-C4-O7-C8 -180° | 0.00
2: C2-C3-C4-C5 65°; C3-C4-O6-H15 -176°; C3-C4-O7-C8 -51° | 2.06
3: C2-C3-C4-C5 -61°; C3-C4-O6-H15 52°; C3-C4-O7-C8 176° | 4.56
4: C2-C3-C4-C5 58°; C3-C4-O6-H15 61°; C3-C4-O7-C8 174° | 5.37
5: C2-C3-C4-C5 -53°; C3-C4-O6-H15 -172°; C3-C4-O7-C8 -57° | 6.83